Vibrations of O=C(O)[C@]1(O)C[C@H]2C[C@@]3(N/C=N/O)NCCC[C@H]3N[C@H]2CN1, C13H23N5O4, computed (gas phase, harmonic)

Vibrational wavenumbers, cm⁻¹: 35, 47, 62, 80, 87, 122, 130, 142, 178, 203, 215, 232, 254, 259, 274, 289, 313, 326, 348, 362, 380, 390, 391, 417, 420, 443, 478, 483, 491, 516, 534, 567, 570, 612, 635, 641, 699, 711, 746, 753, 766, 769, 788, 802, 814, 850, 873, 882, 898, 917, 951, 963, 971, 988, 997, 1019, 1037, 1042, 1052, 1071, 1094, 1096, 1111, 1118, 1139, 1162, 1176, 1180, 1192, 1199, 1204, 1218, 1231, 1248, 1254, 1286, 1303, 1307, 1317, 1325, 1328, 1342, 1354, 1359, 1368, 1376, 1380, 1394, 1395, 1399, 1406, 1411, 1427, 1438, 1473, 1480, 1492, 1493, 1498, 1506, 1512, 1517, 1523, 1534, 1711, 1836, 2982, 3010, 3024, 3037, 3039, 3047, 3048, 3051, 3085, 3088, 3088, 3100, 3103, 3104, 3120, 3134, 3498, 3521, 3534, 3612, 3669, 3782, 3859
Zero-point energy: 242.9 kcal/mol
Entropy at 298.15 K (vibrations below 60 cm^-1 counted as 60): 599.3 J/(mol K)
Rotational constants (GHz): 0.476, 0.175, 0.156